Calculated conformers (gas phase, atoms numbered as in the SMILES, hydrogens last, ±0.1 kcal/mol):

**CC(C)/C(=C\c1cccs1)C1CC1**

conformer	shape	energy above the lowest (kcal/mol)
1	C1-C2-C4-C5 101°; C4-C5-C6-C7 -32°; C2-C4-C11-C12 156°	0.00
2	C1-C2-C4-C5 -137°; C4-C5-C6-C7 -35°; C2-C4-C11-C12 -95°	0.12
3	C1-C2-C4-C5 -88°; C4-C5-C6-C7 68°; C2-C4-C11-C12 -88°	3.16
4	C1-C2-C4-C5 -86°; C4-C5-C6-C7 74°; C2-C4-C11-C12 156°	3.30

**CC(C)/C=C(/C1CC1)S(C)(=O)=O**

conformer	shape	energy above the lowest (kcal/mol)
1	C1-C2-C4-C5 137°; C4-C5-C6-C7 91°; C4-C5-S9-C10 -92°	0.00
2	C1-C2-C4-C5 -148°; C4-C5-C6-C7 91°; C4-C5-S9-C10 -111°	0.81
3	C1-C2-C4-C5 -135°; C4-C5-C6-C7 -37°; C4-C5-S9-C10 -149°	0.84

**CC(C)/C=C(\C1CC1)S(C)(=O)=O**

conformer	shape	energy above the lowest (kcal/mol)
1	C1-C2-C4-C5 -123°; C4-C5-C6-C7 -59°; C4-C5-S9-C10 -123°	0.00
2	C1-C2-C4-C5 131°; C4-C5-C6-C7 35°; C4-C5-S9-C10 -114°	0.39
3	C1-C2-C4-C5 -36°; C4-C5-C6-C7 -149°; C4-C5-S9-C10 -124°	3.31

**CC(C)/C=C(\C1CC1)[Si](C)(C)C**

conformer	shape	energy above the lowest (kcal/mol)
1	C1-C2-C4-C5 -116°; C4-C5-C6-C7 122°; C4-C5-Si9-C10 126°	0.00
2	C1-C2-C4-C5 -93°; C4-C5-C6-C7 73°; C4-C5-Si9-C10 12°	4.14

**CC(C)/C=C(\CC#N)C1CC1**

conformer	shape	energy above the lowest (kcal/mol)
1	C1-C2-C4-C5 -125°; C4-C5-C6-C7 -115°; C4-C5-C9-C10 -28°	0.00
2	C1-C2-C4-C5 74°; C4-C5-C6-C7 105°; C4-C5-C9-C10 -97°	3.14
3	C1-C2-C4-C5 104°; C4-C5-C6-C7 -81°; C4-C5-C9-C10 100°	3.50

**CC(C)/C=C(/CC(=O)O)C1CC1**

conformer	shape	energy above the lowest (kcal/mol)
1	C1-C2-C4-C5 -119°; C4-C5-C6-C7 114°; C5-C6-C7-O8 -8°; C6-C7-O9-H23 179°; C4-C5-C10-C11 123°	0.00
2	C1-C2-C4-C5 -117°; C4-C5-C6-C7 -99°; C5-C6-C7-O8 12°; C6-C7-O9-H23 -178°; C4-C5-C10-C11 126°	0.76
3	C1-C2-C4-C5 -124°; C4-C5-C6-C7 98°; C5-C6-C7-O8 -6°; C6-C7-O9-H23 179°; C4-C5-C10-C11 -139°	0.86
4	C1-C2-C4-C5 -116°; C4-C5-C6-C7 -81°; C5-C6-C7-O8 -89°; C6-C7-O9-H23 -177°; C4-C5-C10-C11 128°	1.59